Computed effects of one substituent (isolated molecules, 298.15 K, ±0.02 eV)

Addition of hydrogen cyanide to the carbonyl group with C#N:

substituent,molecule,product,reaction enthalpy (eV)
mercapto,CC(C)(C)CC(=O)CS,CC(C)(C)CC(O)(C#N)CS,-0.481
carbamoyl,CC(C)(C)CC(=O)CC(N)=O,CC(C)(C)CC(O)(C#N)CC(N)=O,-0.458
bromo,CC(C)(C)CC(=O)CBr,CC(C)(C)CC(O)(C#N)CBr,-0.445
aminomethyl,CC(C)(C)CC(=O)CCN,CC(C)(C)CC(O)(C#N)CCN,-0.390
acetoxy,CC(=O)OCC(=O)CC(C)(C)C,CC(=O)OCC(O)(C#N)CC(C)(C)C,-0.377
benzyl,CC(C)(C)CC(=O)CCc1ccccc1,CC(C)(C)CC(O)(C#N)CCc1ccccc1,-0.371
methyl,CCC(=O)CC(C)(C)C,CCC(O)(C#N)CC(C)(C)C,-0.349
trifluoromethyl,CC(C)(C)CC(=O)CC(F)(F)F,CC(C)(C)CC(O)(C#N)CC(F)(F)F,-0.325

Bond dissociation enthalpy:

substituent,molecule,product,bond dissociation enthalpy (eV)
methoxy,COCC(=O)CC1CC1,COCC(=O)[CH]C1CC1 + [H],3.761
chloro,O=C(CCl)CC1CC1,O=C([CH]C1CC1)CCl + [H],3.764
carboxy,O=C(O)CC(=O)CC1CC1,O=C(O)CC(=O)[CH]C1CC1 + [H],3.777
methylsulfonyl,CS(=O)(=O)CC(=O)CC1CC1,CS(=O)(=O)CC(=O)[CH]C1CC1 + [H],3.786
hydroxymethyl,O=C(CCO)CC1CC1,O=C([CH]C1CC1)CCO + [H],3.794
benzyl,O=C(CCc1ccccc1)CC1CC1,O=C([CH]C1CC1)CCc1ccccc1 + [H],3.810
acetamido,CC(=O)NCC(=O)CC1CC1,CC(=O)NCC(=O)[CH]C1CC1 + [H],3.812
methylthio,CSCC(=O)CC1CC1,CSCC(=O)[CH]C1CC1 + [H],3.812

Proton affinity:

substituent,molecule,product,proton affinity (eV)
4-nitrophenyl,O=C(Cc1ccc([N+](=O)[O-])cc1)NO,O=[N+]([O-])c1ccc(CC(=[OH+])NO)cc1,8.747
4-cyanophenyl,N#Cc1ccc(CC(=O)NO)cc1,N#Cc1ccc(CC(=[OH+])NO)cc1,8.786
chloromethyl,O=C(CCCl)NO,ONC(=[OH+])CCCl,8.822
phenoxy,O=C(COc1ccccc1)NO,ONC(=[OH+])COc1ccccc1,8.883
hydroxy,O=C(CO)NO,OCC(=[OH+])NO,8.922
formyl,O=CCC(=O)NO,O=CCC(=[OH+])NO,8.925
methylsulfinyl,CS(=O)CC(=O)NO,CS(=O)CC(=[OH+])NO,8.982
2-furyl,O=C(Cc1ccco1)NO,ONC(=[OH+])Cc1ccco1,9.000